Bond dissociation enthalpies, calculated (isolated molecules, 298.15 K, ±0.5 kcal/mol)

O=C(B(O)O)C(=O)c1ccco1:

{"bond": "C-B", "radicals_formed": "O=[C]C(=O)c1ccco1 + O[B]O", "bond_dissociation_enthalpy_kcal_per_mol": 92.1}
{"bond": "B-O", "radicals_formed": "O=C([B]O)C(=O)c1ccco1 + [OH]", "bond_dissociation_enthalpy_kcal_per_mol": 152.3}
{"bond": "C-C", "radicals_formed": "O=[C]B(O)O + O=[C]c1ccco1", "bond_dissociation_enthalpy_kcal_per_mol": 70.5}
{"bond": "C-C", "radicals_formed": "O=[C]C(=O)B(O)O + [c]1ccco1", "bond_dissociation_enthalpy_kcal_per_mol": 98.9}
{"bond": "O-H", "radicals_formed": "[O]B(O)C(=O)C(=O)c1ccco1 + [H]", "bond_dissociation_enthalpy_kcal_per_mol": 115.1}
{"bond": "C-H", "radicals_formed": "O=C(B(O)O)C(=O)c1[c]cco1 + [H]", "bond_dissociation_enthalpy_kcal_per_mol": 120.0}
{"bond": "C-H", "radicals_formed": "O=C(B(O)O)C(=O)c1c[c]co1 + [H]", "bond_dissociation_enthalpy_kcal_per_mol": 120.5}
{"bond": "C-H", "radicals_formed": "O=C(B(O)O)C(=O)c1cc[c]o1 + [H]", "bond_dissociation_enthalpy_kcal_per_mol": 119.8}

CN(C)N1CC(S)CC1=O:

{"bond": "C-N", "radicals_formed": "[CH3] + C[N]N1CC(S)CC1=O", "bond_dissociation_enthalpy_kcal_per_mol": 67.6}
{"bond": "N-N", "radicals_formed": "C[N]C + O=C1CC(S)C[N]1", "bond_dissociation_enthalpy_kcal_per_mol": 70.0}
{"bond": "C-S", "radicals_formed": "CN(C)N1C[CH]CC1=O + [SH]", "bond_dissociation_enthalpy_kcal_per_mol": 72.1}
{"bond": "C-H", "radicals_formed": "[CH2]N(C)N1CC(S)CC1=O + [H]", "bond_dissociation_enthalpy_kcal_per_mol": 95.7}
{"bond": "C-H", "radicals_formed": "CN(C)N1[CH]C(S)CC1=O + [H]", "bond_dissociation_enthalpy_kcal_per_mol": 91.4}
{"bond": "C-H", "radicals_formed": "CN(C)N1C[C](S)CC1=O + [H]", "bond_dissociation_enthalpy_kcal_per_mol": 92.4}
{"bond": "S-H", "radicals_formed": "CN(C)N1CC([S])CC1=O + [H]", "bond_dissociation_enthalpy_kcal_per_mol": 87.6}
{"bond": "C-H", "radicals_formed": "CN(C)N1CC(S)[CH]C1=O + [H]", "bond_dissociation_enthalpy_kcal_per_mol": 94.4}

C=CC(OC=Cc1ccco1)N(C)C:

{"bond": "C-C", "radicals_formed": "[CH]=C + CN(C)[CH]OC=Cc1ccco1", "bond_dissociation_enthalpy_kcal_per_mol": 95.1}
{"bond": "C-O", "radicals_formed": "C=C[CH]N(C)C + [O]C=Cc1ccco1", "bond_dissociation_enthalpy_kcal_per_mol": 37.1}
{"bond": "C-O", "radicals_formed": "C=CC([O])N(C)C + [CH]=Cc1ccco1", "bond_dissociation_enthalpy_kcal_per_mol": 101.6}
{"bond": "C-C", "radicals_formed": "[CH]=COC(C=C)N(C)C + [c]1ccco1", "bond_dissociation_enthalpy_kcal_per_mol": 129.2}
{"bond": "C-N", "radicals_formed": "C=C[CH]OC=Cc1ccco1 + C[N]C", "bond_dissociation_enthalpy_kcal_per_mol": 66.8}
{"bond": "C-N", "radicals_formed": "C=CC([N]C)OC=Cc1ccco1 + [CH3]", "bond_dissociation_enthalpy_kcal_per_mol": 80.6}
{"bond": "C-H", "radicals_formed": "[CH]=CC(OC=Cc1ccco1)N(C)C + [H]", "bond_dissociation_enthalpy_kcal_per_mol": 110.9}
{"bond": "C-H", "radicals_formed": "C=[C]C(OC=Cc1ccco1)N(C)C + [H]", "bond_dissociation_enthalpy_kcal_per_mol": 108.1}
{"bond": "C-H", "radicals_formed": "C=C[C](OC=Cc1ccco1)N(C)C + [H]", "bond_dissociation_enthalpy_kcal_per_mol": 81.5}
{"bond": "C-H", "radicals_formed": "C=CC(O[C]=Cc1ccco1)N(C)C + [H]", "bond_dissociation_enthalpy_kcal_per_mol": 109.1}
{"bond": "C-H", "radicals_formed": "C=CC(OC=[C]c1ccco1)N(C)C + [H]", "bond_dissociation_enthalpy_kcal_per_mol": 104.3}
{"bond": "C-H", "radicals_formed": "C=CC(OC=Cc1[c]cco1)N(C)C + [H]", "bond_dissociation_enthalpy_kcal_per_mol": 120.3}
{"bond": "C-H", "radicals_formed": "C=CC(OC=Cc1c[c]co1)N(C)C + [H]", "bond_dissociation_enthalpy_kcal_per_mol": 119.5}
{"bond": "C-H", "radicals_formed": "C=CC(OC=Cc1cc[c]o1)N(C)C + [H]", "bond_dissociation_enthalpy_kcal_per_mol": 119.7}
{"bond": "C-H", "radicals_formed": "[CH2]N(C)C(C=C)OC=Cc1ccco1 + [H]", "bond_dissociation_enthalpy_kcal_per_mol": 92.9}